Computed positions (Å), a molecule relaxed and distorted. Atoms in the order of the SMILES, hydrogens last

## CP(C)C=C=Cc1ccc(Cl)cc1

Relaxed:
atom	x (Å)	y (Å)	z (Å)
C1	0.022	2.175	3.082
P2	0.667	0.466	3.291
C3	-0.777	-0.485	2.691
C4	1.736	0.402	1.811
C5	1.533	-0.396	0.797
C6	1.268	-1.212	-0.198
C7	0.461	-0.856	-1.374
C8	-0.123	0.407	-1.514
C9	-0.888	0.720	-2.626
C10	-1.076	-0.240	-3.614
Cl11	-2.036	0.146	-5.003
C12	-0.509	-1.500	-3.502
C13	0.256	-1.799	-2.382
H14	0.833	2.889	3.214
H15	-0.430	2.322	2.101
H16	-0.722	2.369	3.854
H17	-0.522	-1.542	2.625
H18	-1.584	-0.376	3.415
H19	-1.119	-0.143	1.714
H20	2.614	1.041	1.826
H21	1.668	-2.220	-0.166
H22	0.029	1.151	-0.741
H23	-1.337	1.696	-2.733
H24	-0.665	-2.232	-4.280
H25	0.701	-2.781	-2.289

1.444 eV higher:
atom	x (Å)	y (Å)	z (Å)
C1	0.007	2.164	3.132
P2	0.660	0.449	3.195
C3	-0.811	-0.422	2.718
C4	1.705	0.442	1.815
C5	1.583	-0.412	0.740
C6	1.243	-1.201	-0.194
C7	0.414	-0.817	-1.377
C8	-0.159	0.424	-1.561
C9	-0.808	0.740	-2.679
C10	-1.157	-0.247	-3.619
Cl11	-1.992	0.148	-5.003
C12	-0.596	-1.542	-3.449
C13	0.283	-1.812	-2.391
H14	0.845	2.908	3.214
H15	-0.400	2.350	2.073
H16	-0.680	2.333	3.807
H17	-0.464	-1.521	2.603
H18	-1.554	-0.453	3.418
H19	-1.119	-0.193	1.708
H20	2.555	1.077	1.793
H21	1.664	-2.228	-0.116
H22	-0.008	1.145	-0.770
H23	-1.351	1.657	-2.754
H24	-0.681	-2.269	-4.275
H25	0.691	-2.790	-2.313